Calculated enthalpies of homolysis (isolated molecules, 298.15 K, from a machine-learned potential, ±0.5 kcal/mol)

**C=CCC(C=C)OC#N**

bond,radicals formed,enthalpy of homolysis (kcal/mol)
C-H,[CH]=CCC(C=C)OC#N + [H],112.0
C-H,[CH]=CC(CC=C)OC#N + [H],112.0
C-O,C=CCC([O])C=C + [C]#N,111.1
C-H,C=[C]C(CC=C)OC#N + [H],110.3
C-H,C=[C]CC(C=C)OC#N + [H],109.2
C-C,C=CC[CH]OC#N + [CH]=C,102.4
C-C,[CH]=C + [CH2]C(C=C)OC#N,101.9
C-H,C=C[CH]C(C=C)OC#N + [H],87.3
C-H,C=CC[C](C=C)OC#N + [H],85.5
C-C,[CH2]C=C + C=C[CH]OC#N,63.4
C-O,C=C[CH]CC=C + N#C[O],54.5

**C=CCOC#N**

bond,radicals formed,enthalpy of homolysis (kcal/mol)
C-H,[CH]=CCOC#N + [H],112.0
C-H,C=[C]COC#N + [H],110.1
C-O,C=CC[O] + [C]#N,109.7
C-C,[CH]=C + [CH2]OC#N,102.7
C-H,C=C[CH]OC#N + [H],85.9
C-O,[CH2]C=C + N#C[O],51.6

**C=CC(C#N)OC(C)=N**

bond,radicals formed,enthalpy of homolysis (kcal/mol)
C-H,[CH]=CC(C#N)OC(C)=N + [H],112.3
C-H,C=[C]C(C#N)OC(C)=N + [H],111.0
N-H,C=CC(C#N)OC(C)=[N] + [H],99.7
C-O,C=CC([O])C#N + C[C]=N,99.6
C-C,C=C[CH]OC(C)=N + [C]#N,99.6
C-H,[CH2]C(=N)OC(C#N)C=C + [H],96.7
C-C,C=CC(C#N)O[C]=N + [CH3],96.6
C-C,[CH]=C + CC(=N)O[CH]C#N,90.6
C-H,C=C[C](C#N)OC(C)=N + [H],81.0
C-O,C=C[CH]C#N + CC(=N)[O],57.1